Calculated bonds broken and formed (isolated molecules, 298.15 K, bond dissociation enthalpies in kcal/mol, machine-learned potential, ±0.5 kcal/mol)

O=CC=CC(O)C=O + Cl → O=CC=CC(O)(Cl)C=O + [H][H]; broken C-H in O=CC=CC(O)C=O 66.1, Cl-H in Cl 103.0; formed C-Cl in O=CC=CC(O)(Cl)C=O 52.5, H-H in [H][H] 104.1; ΔH 169.1 - 156.6 = 12.5 kcal/mol